Enthalpies of homolysis, computed (gas phase, 298.15 K, machine-learned potential, ±2 kJ/mol):

CCNc1cccc(CO)c1:

bond: radicals formed; enthalpy of homolysis (kJ/mol)
- C-N: [CH2]C + [NH]c1cccc(CO)c1; 306
- C-C: [CH3] + [CH2]Nc1cccc(CO)c1; 340
- C-O: [CH2]c1cccc(NCC)c1 + [OH]; 343
- C-H: CCNc1cccc([CH]O)c1 + [H]; 351
- N-H: CC[N]c1cccc(CO)c1 + [H]; 371
- C-H: C[CH]Nc1cccc(CO)c1 + [H]; 380
- C-C: CCNc1c[c]ccc1 + [CH2]O; 414
- C-N: CC[NH] + OCc1c[c]ccc1; 421
- C-H: [CH2]CNc1cccc(CO)c1 + [H]; 427
- O-H: CCNc1cccc(C[O])c1 + [H]; 439
- C-H: CCNc1c[c]cc(CO)c1 + [H]; 470
- C-H: CCNc1[c]ccc(CO)c1 + [H]; 472
- C-H: CCNc1[c]c(CO)ccc1 + [H]; 474
- C-H: CCNc1cc[c]c(CO)c1 + [H]; 476

CCCOc1cccc(CO)c1:

- C-O: [CH2]CC + [O]c1cccc(CO)c1; 284
- C-O: [CH2]c1cccc(OCCC)c1 + [OH]; 341
- C-H: CCCOc1cccc([CH]O)c1 + [H]; 349
- C-C: [CH2]C + [CH2]Oc1cccc(CO)c1; 368
- C-C: [CH3] + [CH2]COc1cccc(CO)c1; 380
- C-H: CC[CH]Oc1cccc(CO)c1 + [H]; 404
- C-C: CCCOc1c[c]ccc1 + [CH2]O; 415
- C-H: C[CH]COc1cccc(CO)c1 + [H]; 419
- C-H: [CH2]CCOc1cccc(CO)c1 + [H]; 425
- C-O: CCC[O] + OCc1c[c]ccc1; 428
- O-H: CCCOc1cccc(C[O])c1 + [H]; 439
- C-H: CCCOc1c[c]cc(CO)c1 + [H]; 471
- C-H: CCCOc1[c]ccc(CO)c1 + [H]; 473
- C-H: CCCOc1[c]c(CO)ccc1 + [H]; 474
- C-H: CCCOc1cc[c]c(CO)c1 + [H]; 476